Relaxed molecules: calculated positions (pm); atoms in the order of the SMILES, hydrogens last

OCCBCc1ccccc1

Positions:
O1 215.9 -261.4 -100.2
C2 131.4 -293.5 10.3
C3 58.7 -165.8 46.3
B4 155.5 -50.3 87.2
C5 125.4 101.8 62.5
C6 -12.1 135.6 12.7
C7 -117.1 155.7 102.5
C8 -246.1 180.7 57.4
C9 -272.7 185.9 -79.0
C10 -169.1 166.4 -169.5
C11 -40.0 141.5 -123.9
H12 267.0 -339.1 -123.5
H13 191.4 -327.8 95.1
H14 61.8 -373.2 -17.4
H15 -4.4 -183.9 134.6
H16 -9.9 -136.9 -33.6
H17 257.6 -78.0 143.2
H18 149.4 158.5 152.9
H19 201.4 133.2 -10.5
H20 -97.2 152.0 208.9
H21 -325.8 196.1 128.8
H22 -373.0 205.2 -114.2
H23 -188.4 170.7 -275.7
H24 40.1 126.2 -195.1

Bonds of each atom but hydrogen, with their lengths:
O1: C2 142.8, H12 95.9
C2: O1 142.8, C3 151.3, H13 109.4, H14 109.4
C3: C2 151.3, B4 156.2, H15 110.0, H16 109.2
B4: C3 156.2, C5 157.0, H17 119.7
C5: B4 157.0, C6 150.1, H18 109.4, H19 110.0
C6: C5 150.1, C7 139.6, C11 139.5
C7: C6 139.6, C8 138.9, H20 108.3
C8: C7 138.9, C9 139.1, H21 108.1
C9: C8 139.1, C10 138.9, H22 108.0
C10: C9 138.9, C11 139.2, H23 108.0
C11: C6 139.5, C10 139.2, H24 108.3

CC(=O)N[C@@H]1C=C(c2ccncc2)C1

Positions:
C1 241.6 -365.6 -194.2
C2 221.5 -283.1 -69.6
O3 306.1 -275.5 17.7
N4 102.4 -217.5 -60.8
C5 73.2 -129.2 49.0
C6 -71.2 -87.2 62.2
C7 -43.7 44.3 51.2
C8 -122.8 166.2 59.6
C9 -259.9 163.8 86.0
C10 -329.4 283.4 91.9
N11 -273.0 403.5 74.1
C12 -141.9 405.2 49.3
C13 -63.3 290.8 41.1
C14 105.2 23.2 31.1
H15 150.4 -377.3 -252.6
H16 317.4 -317.8 -255.9
H17 278.9 -463.4 -165.2
H18 40.7 -217.8 -140.0
H19 118.3 -171.3 138.6
H20 -161.7 -144.0 78.7
H21 -311.5 70.1 101.6
H22 -435.7 283.7 112.0
H23 -97.6 502.8 35.2
H24 42.5 298.8 20.5
H25 170.6 66.4 106.7
H26 142.8 47.5 -68.3

Bonds of each atom but hydrogen, with their lengths:
C1: C2 150.8, H15 108.9, H16 108.8, H17 108.6
C2: C1 150.8, O3 121.8, N4 136.3
O3: C2 121.8
N4: C2 136.3, C5 143.9, H18 100.4
C5: N4 143.9, C6 151.0, C14 156.7, H19 108.8
C6: C5 151.0, C7 134.8, H20 108.1
C7: C6 134.8, C8 145.6, C14 151.7
C8: C7 145.6, C9 139.6, C13 139.3
C9: C8 139.6, C10 138.5, H21 108.1
C10: C9 138.5, N11 133.9, H22 108.2
N11: C10 133.9, C12 133.4
C12: N11 133.4, C13 139.0, H23 108.1
C13: C8 139.3, C12 139.0, H24 108.1
C14: C5 156.7, C7 151.7, H25 108.9, H26 109.0